Conformers of CN(C)CBc1ccco1, calculated (gas phase, atoms numbered as in the SMILES, hydrogens last, machine-learned potential, ±0.1 kcal/mol):

conformer  shape                                                 ΔE (kcal/mol)
1          C1-N2-C4-B5 -66°; N2-C4-B5-C6 174°; C4-B5-C6-C7 178°  0.00
2          C1-N2-C4-B5 -174°; N2-C4-B5-C6 -162°; C4-B5-C6-C7 6°  0.88
3          C1-N2-C4-B5 62°; N2-C4-B5-C6 -179°; C4-B5-C6-C7 180°  1.92
4          C1-N2-C4-B5 62°; N2-C4-B5-C6 180°; C4-B5-C6-C7 0°     2.85